Calculated positions (Å) and forces (eV/Å, ±0.009), distorted molecules. Atoms in the order of the SMILES, hydrogens last

## C=C/C=C(\CO)C(=O)C(F)F

Energy above the relaxed shape: 5.008 eV

19
positions, forces
C -1.780 -2.830 0.050 4.879 7.347 -0.396
C -1.282 -1.449 -0.506 -3.932 -7.160 1.987
C -0.335 -0.793 0.182 3.662 4.024 0.755
C 0.081 0.524 -0.329 2.025 -5.178 4.072
C -0.397 1.096 -1.485 -1.244 1.868 -3.080
O -1.066 2.279 -1.252 1.194 5.195 2.453
C 1.254 1.172 0.219 -2.023 1.618 3.498
O 1.506 2.404 0.126 0.213 -2.706 -0.634
C 1.873 0.510 1.504 3.523 0.081 2.767
F 2.658 -0.750 1.123 -2.656 3.270 1.472
F 0.998 0.304 2.892 1.892 -0.059 -4.437
H -2.462 -3.324 -0.470 -2.852 -2.227 -1.915
H -1.233 -3.205 0.898 -0.207 -0.214 0.107
H -1.779 -1.055 -1.359 -0.226 0.070 -0.388
H 0.177 -1.243 1.093 -0.822 0.696 -1.374
H -1.182 0.529 -1.977 0.834 -0.302 -0.668
H 0.489 1.421 -2.019 0.115 -0.880 -1.329
H -0.357 3.011 -0.815 -2.760 -3.130 -1.745
H 2.638 1.315 1.963 -1.615 -2.314 -1.144

## CCC(=O)/N=C\CF

Energy above the relaxed shape: 4.595 eV

16
positions, forces
C -0.257 2.404 -0.920 6.941 -0.493 6.635
C -1.031 1.263 -0.390 9.546 -5.154 -5.138
C -0.211 0.304 0.521 2.885 5.454 0.001
O 0.875 0.656 0.976 -0.250 -0.193 -0.310
N -0.760 -0.808 0.906 -4.499 -1.550 0.242
C -0.256 -1.901 0.676 3.407 -2.864 2.098
C 1.376 -2.099 0.423 -6.471 -0.278 -8.314
F 1.165 -3.445 0.142 2.344 -1.072 0.476
H 0.730 2.248 -1.538 -1.343 -0.595 1.925
H 0.046 3.182 0.135 -0.741 -2.170 -3.515
H -0.686 2.910 -1.589 -4.469 4.321 -4.624
H -1.746 1.546 0.091 -8.738 2.843 5.016
H -1.187 0.588 -1.220 -1.264 -0.082 -0.356
H -0.702 -2.927 1.056 0.609 2.232 -0.994
H 1.929 -1.793 1.185 2.552 0.583 3.249
H 1.677 -1.615 -0.717 -0.509 -0.981 3.608

## COC(=O)/C=C\[C@@H](N)C=O

Energy above the relaxed shape: 3.851 eV

19
positions, forces
C -3.213 1.337 -0.875 -3.013 -3.482 3.579
O -2.580 0.482 0.143 -2.738 0.726 0.647
C -1.325 0.346 -0.002 3.492 0.649 -3.028
O -0.760 0.794 -1.001 0.266 -0.017 0.457
C -0.646 -0.416 1.007 -1.794 -1.056 4.146
C 0.650 -0.572 1.331 1.549 0.110 -2.901
C 1.942 -0.221 0.431 -16.195 0.963 -7.697
N 3.044 -0.270 0.958 7.712 5.493 7.496
C 1.795 -1.275 -0.869 -1.311 0.118 -0.635
O 2.784 -1.856 -1.234 0.063 0.224 0.410
H -2.812 2.260 -0.882 1.329 2.844 -0.319
H -4.253 1.267 -0.486 0.614 0.911 -0.217
H -3.284 0.788 -1.733 0.640 -0.845 -2.611
H -1.436 -0.743 1.817 1.719 0.180 -1.552
H 1.006 -1.260 2.057 -0.373 -0.242 1.249
H 1.571 0.783 -0.160 0.887 -1.908 1.109
H 3.261 0.824 1.087 0.971 -3.790 -0.067
H 3.569 -0.763 0.363 4.103 -1.874 -2.317
H 0.766 -1.478 -1.549 2.078 0.994 2.250

## C/C(Br)=C\c1ccncc1

Energy above the relaxed shape: 1.105 eV

18
positions, forces
C 2.061 -1.319 -0.387 1.493 4.786 3.374
C 1.695 -0.894 1.068 -2.923 1.272 -1.018
Br 2.785 -1.474 2.446 0.617 -0.273 0.376
C 0.548 -0.187 1.408 1.147 -0.811 1.419
C -0.459 0.291 0.395 0.443 -1.795 0.748
C -1.563 -0.476 -0.019 1.328 -1.419 1.821
C -2.451 0.027 -0.895 -1.951 1.822 -2.326
N -2.363 1.276 -1.461 2.100 -0.216 1.484
C -1.215 1.987 -1.045 -4.330 -1.113 -2.240
C -0.301 1.507 -0.196 2.062 2.022 1.385
H 3.052 -0.867 -0.545 -0.113 -0.358 -0.161
H 2.153 -2.306 -0.360 0.018 -4.194 -0.686
H 1.412 -0.818 -1.030 -1.296 0.032 -1.248
H 0.357 0.034 2.555 0.346 -0.431 -2.577
H -1.765 -1.490 0.366 0.414 0.702 -0.032
H -3.345 -0.571 -1.191 0.828 0.599 0.192
H -1.186 2.981 -1.417 0.210 0.574 -0.354
H 0.471 2.259 0.109 -0.396 -1.201 -0.159

## OC1=C[C@@H](Br)C1

Energy above the relaxed shape: 6.344 eV

11
positions, forces
O 0.427 1.850 1.046 -6.312 1.320 -3.543
C -0.096 0.720 0.138 31.841 11.349 21.464
C -0.979 0.379 -0.341 -25.798 -12.390 -15.230
C -0.343 -1.006 -0.437 0.758 -0.219 -2.305
Br 0.295 -1.444 -2.347 -0.443 0.212 0.777
C 0.821 -0.603 0.421 0.218 4.238 -4.142
H -0.494 2.510 0.896 4.118 -2.079 1.093
H -1.931 0.664 -0.599 -1.705 0.711 -0.778
H -0.752 -1.908 -0.214 -2.239 -2.163 0.808
H 1.668 -0.438 -0.257 0.156 -0.407 0.507
H 1.176 -0.911 1.358 -0.594 -0.572 1.347

## O/C=C\[C@@H]1C[C@@H]1B(O)O

Energy above the relaxed shape: 6.296 eV

18
positions, forces
O 0.039 0.152 2.502 10.700 -4.200 2.459
C -0.964 0.454 1.969 -10.831 6.187 -9.732
C -0.969 1.081 0.536 -8.599 -3.556 8.318
C 0.111 1.348 -0.120 7.028 -2.993 -7.079
C 0.271 0.858 -1.645 14.485 7.188 6.457
C 1.170 0.156 -0.573 -11.578 -3.588 0.350
B 0.592 -1.496 -0.532 0.064 2.293 0.149
O -0.734 -1.966 -0.281 3.440 -0.317 -0.861
O 1.593 -2.358 -0.838 -0.276 0.784 0.244
H 0.767 -0.097 1.707 -1.981 1.191 2.468
H -2.021 0.516 2.466 2.301 -0.644 -0.377
H -1.985 1.254 0.073 1.085 -0.219 0.888
H 0.734 2.102 0.014 2.267 3.862 1.072
H 0.809 1.581 -2.299 -0.666 -0.782 0.528
H -0.502 0.561 -1.865 -13.574 -6.045 -4.674
H 2.090 0.244 -0.730 7.583 1.187 -0.752
H -1.219 -1.207 -0.043 -1.294 1.426 0.631
H 1.222 -3.199 -0.662 -0.154 -1.773 -0.086